# Calculated conformers (isolated molecules, atoms numbered as in the SMILES, hydrogens last, ±0.4 kJ/mol)

## C=C[C@H](OC(=O)Cc1ccco1)C(=C)C

conformer: shape, energy above the lowest (kJ/mol)
- 1: C1-C2-C3-O4 0°; C2-C3-O4-C5 151°; C3-O4-C5-O6 -8°; O4-C5-C7-C8 -56°; C5-C7-C8-C9 115°, 0.00
- 2: C1-C2-C3-O4 0°; C2-C3-O4-C5 153°; C3-O4-C5-O6 -10°; O4-C5-C7-C8 -60°; C5-C7-C8-C9 116°, 0.10
- 3: C1-C2-C3-O4 -116°; C2-C3-O4-C5 91°; C3-O4-C5-O6 -3°; O4-C5-C7-C8 -52°; C5-C7-C8-C9 117°, 0.90
- 4: C1-C2-C3-O4 -130°; C2-C3-O4-C5 152°; C3-O4-C5-O6 -7°; O4-C5-C7-C8 -51°; C5-C7-C8-C9 115°, 2.56
- 5: C1-C2-C3-O4 4°; C2-C3-O4-C5 94°; C3-O4-C5-O6 2°; O4-C5-C7-C8 -158°; C5-C7-C8-C9 -109°, 4.40

## C=C[C@H](OC(=O)Cc1ccco1)[C@H]1CO1

- 1: C1-C2-C3-O4 -4°; C2-C3-O4-C5 149°; C3-O4-C5-O6 2°; O4-C5-C7-C8 36°; C5-C7-C8-C9 89°, 0.00
- 2: C1-C2-C3-O4 1°; C2-C3-O4-C5 145°; C3-O4-C5-O6 -11°; O4-C5-C7-C8 -49°; C5-C7-C8-C9 -85°, 1.34
- 3: C1-C2-C3-O4 -124°; C2-C3-O4-C5 157°; C3-O4-C5-O6 -2°; O4-C5-C7-C8 -51°; C5-C7-C8-C9 121°, 3.35
- 4: C1-C2-C3-O4 -132°; C2-C3-O4-C5 154°; C3-O4-C5-O6 -5°; O4-C5-C7-C8 -69°; C5-C7-C8-C9 -89°, 3.86
- 5: C1-C2-C3-O4 -123°; C2-C3-O4-C5 159°; C3-O4-C5-O6 -3°; O4-C5-C7-C8 -75°; C5-C7-C8-C9 -95°, 4.83

## C=C[C@H](OC(=O)Cc1ccco1)c1cccs1

- 1: C1-C2-C3-O4 3°; C2-C3-O4-C5 160°; C3-O4-C5-O6 -12°; O4-C5-C7-C8 -67°; C5-C7-C8-C9 -79°, 0.00
- 2: C1-C2-C3-O4 2°; C2-C3-O4-C5 161°; C3-O4-C5-O6 -14°; O4-C5-C7-C8 -69°; C5-C7-C8-C9 -65°, 0.27
- 3: C1-C2-C3-O4 -124°; C2-C3-O4-C5 158°; C3-O4-C5-O6 -9°; O4-C5-C7-C8 -84°; C5-C7-C8-C9 -9°, 0.55
- 4: C1-C2-C3-O4 131°; C2-C3-O4-C5 159°; C3-O4-C5-O6 -12°; O4-C5-C7-C8 -68°; C5-C7-C8-C9 109°, 1.22